Calculated conformers of NCc1cccc2ccc(S)cc12 (gas phase, atoms numbered as in the SMILES, hydrogens last, ±0.4 kJ/mol)

conformer: shape | energy above the lowest (kJ/mol)
- 1: H14-N1-C2-C3 175°; N1-C2-C3-C4 -114°; C9-C10-S11-H23 179° | 0.00
- 2: H14-N1-C2-C3 57°; N1-C2-C3-C4 -104°; C9-C10-S11-H23 -20° | 0.99
- 3: H14-N1-C2-C3 58°; N1-C2-C3-C4 -114°; C9-C10-S11-H23 -16° | 1.17
- 4: H14-N1-C2-C3 -59°; N1-C2-C3-C4 -1°; C9-C10-S11-H23 180° | 2.37
- 5: H14-N1-C2-C3 -60°; N1-C2-C3-C4 -1°; C9-C10-S11-H23 -24° | 2.84